**Enthalpies of isomers, calculated (gas phase, 298.15 K)**

C11H10O4 (±0.011 eV)

isomer: enthalpy above the lowest of these (eV)
O=CCC(=O)/C=C(\O)Oc1ccccc1: 0.000
O=CCC(=O)/C=C(/O)Oc1ccccc1: 0.627

C14H28Si (±0.011 eV)

CC(C)(C)C[Si](C)(C)[C@@H]1C[C@H]2CCC[C@H]21: 0.000
CC(C)(C)C[Si](C)(C)[C@@H]1C[C@@H]2CCC[C@@H]21: 0.100

C14H17N3O4S2 (±0.04 eV)

CC(C)[C@@H]1Oc2ccc(O)c(S(=O)(=O)Nc3cnsc3)c2[C@H]1N: 0.000
NS(=O)(=O)c1occc1SC[C@@H]1C[C@@H]2CCc3nnoc3[C@@H]2C1: 2.096
C#C[C@@H]1C[C@@H]1NS(=O)(=O)[C@H]1CC[C@@H](O)[C@@]2(OC)c3nnsc3[C@@H]12: 5.205

C6H8OS (±0.008 eV)

C#C[C@@H]1CO[C@@H](S)C1: 0.015
C#C[C@@H]1CO[C@H](S)C1: 0.000